**Enthalpies of homolysis, calculated (isolated molecules, 298.15 K, some bonds left out, machine-learned potential, ±1.8 kJ/mol)**

CSC1=CC(Br)C1

bond	radicals formed	enthalpy of homolysis (kJ/mol)
C-Br	CSC1=C[CH]C1 + bromine atom ([Br])	261.4
C-S	methyl radical ([CH3]) + [S]C1=CC(Br)C1	289.7
C-S	C[S] + BrC1C=[C]C1	381.4
C-H	CSC1=C[C](Br)C1 + hydrogen atom ([H])	383.0
C-H	CSC1=CC(Br)[CH]1 + hydrogen atom ([H])	388.4
C-H	[CH2]SC1=CC(Br)C1 + hydrogen atom ([H])	399.8
C-H	CSC1=[C]C(Br)C1 + hydrogen atom ([H])	481.2

COC(C)([SiH3])OC

bond	radicals formed	enthalpy of homolysis (kJ/mol)
C-Si	CO[C](C)OC + [SiH3]	313.2
C-O	methoxy radical (C[O]) + CO[C](C)[SiH3]	334.4
C-C	CO[C]([SiH3])OC + methyl radical ([CH3])	339.8
Si-H	COC(C)([SiH2])OC + hydrogen atom ([H])	385.0
C-H	[CH2]OC(C)([SiH3])OC + hydrogen atom ([H])	400.9
C-H	[CH2]C([SiH3])(OC)OC + hydrogen atom ([H])	421.4

C#CCC(=O)NCBr

bond	radicals formed	enthalpy of homolysis (kJ/mol)
C-Br	C#CCC(=O)N[CH2] + bromine atom ([Br])	267.9
C-C	C#C[CH2] + O=[C]NCBr	328.6
C-H	C#C[CH]C(=O)NCBr + hydrogen atom ([H])	361.6
C-H	C#CCC(=O)N[CH]Br + hydrogen atom ([H])	400.6
C-N	C#CCC([NH])=O + [CH2]Br	411.5
C-N	C#CC[C]=O + [NH]CBr	415.2
N-H	C#CCC(=O)[N]CBr + hydrogen atom ([H])	467.8
C-C	[C]#C + [CH2]C(=O)NCBr	508.6
C-H	[C]#CCC(=O)NCBr + hydrogen atom ([H])	559.9

C=CC=CCC=O

bond	radicals formed	enthalpy of homolysis (kJ/mol)
C-C	[CH2]C=CC=C + formyl radical ([CH]=O)	263.3
C-H	C=CC=C[CH]C=O + hydrogen atom ([H])	320.0
C-H	C=CC=CC[C]=O + hydrogen atom ([H])	371.8
C-C	[CH]=CC=C + [CH2]C=O	394.2
C-H	C=[C]C=CCC=O + hydrogen atom ([H])	425.5
C-H	C=C[C]=CCC=O + hydrogen atom ([H])	428.0
C-H	C=CC=[C]CC=O + hydrogen atom ([H])	458.3
C-H	[CH]=CC=CCC=O + hydrogen atom ([H])	468.0
C-C	vinyl radical ([CH]=C) + [CH]=CCC=O	485.3